**Electron affinities of radicals (calculated, gas phase, 298.15 K, ±2 kJ/mol)**

radical	anion	electron affinity (kJ/mol)
[NH]C(=O)C1CCN(F)C1	[NH-]C(=O)C1CCN(F)C1	308
NC(=O)[C]1CCN(F)C1	NC(=O)[C-]1CCN(F)C1	157